Geometry of CCc1ccc2c(c1)S[C@H](C#N)[C@H](NN)[C@@H]2S(N)(=O)=O, C12H16N4O2S2 (computed, isolated molecules, Å, at the energy minimum)

36
C12H16N4O2S2
C 2.570 -3.616 -2.269
C 1.051 -3.693 -2.121
C 0.522 -2.562 -1.283
C 0.444 -2.676 0.107
C 0.013 -1.608 0.874
C -0.350 -0.390 0.290
C -0.288 -0.279 -1.099
C 0.145 -1.363 -1.870
S -0.759 1.127 -2.051
C -1.342 2.329 -0.823
C -0.378 3.419 -0.654
N 0.369 4.293 -0.526
C -1.790 1.695 0.498
N -2.333 2.762 1.320
N -2.852 2.217 2.538
C -0.775 0.751 1.170
S 0.667 1.495 1.958
N 1.704 1.805 0.744
O 0.244 2.731 2.547
O 1.251 0.470 2.763
H 2.862 -2.683 -2.749
H 2.947 -4.443 -2.869
H 3.053 -3.654 -1.293
H 0.775 -4.642 -1.661
H 0.585 -3.666 -3.107
H 0.721 -3.605 0.587
H -0.033 -1.696 1.950
H 0.182 -1.262 -2.949
H -2.233 2.779 -1.261
H -2.624 1.039 0.241
H -1.588 3.414 1.543
H -3.667 2.763 2.780
H -2.169 2.338 3.280
H -1.293 0.351 2.045
H 1.813 2.787 0.532
H 2.557 1.273 0.818

Rotational constants (GHz): 0.497, 0.218, 0.194